Heats of reaction (calculated, isolated molecules, 298.15 K, from a machine-learned potential, ±3 kJ/mol)

| reaction | type | heat of reaction (kJ/mol) |
| --- | --- | --- |
| C=CCC(=O)C(=O)P(C)C + O → CP(C)C(=O)C(=O)CCCO | addition of water to the C=C bond | -44 |
| C=CCC(=O)C(=O)P(C)C + C#N → C=CCC(=O)C(O)(C#N)P(C)C | addition of hydrogen cyanide to the carbonyl group | -69 |
| C=CCC(=O)C(=O)P(C)C + O → C=CCC(=O)C(O)(O)P(C)C | hydration of the carbonyl group | -30 |
| C=CCC(=O)C(=O)P(C)C + NO → C=CCC(=NO)C(=O)P(C)C + O | oxime formation | -61 |
| NCCNS(=O)(=O)c1cccc(C(=O)O)c1 + ClCl → NC(Cl)CNS(=O)(=O)c1cccc(C(=O)O)c1 + Cl | chlorination of a saturated carbon | -146 |
| NCCNS(=O)(=O)c1cccc(C(=O)O)c1 + O[N+](=O)[O-] → NCCNS(=O)(=O)c1ccc([N+](=O)[O-])c(C(=O)O)c1 + O | nitration of the aromatic ring with nitric acid | -89 |
| NCCNS(=O)(=O)c1cccc(C(=O)O)c1 + ClCl → NCCNS(=O)(=O)c1cc(Cl)cc(C(=O)O)c1 + Cl | chlorination of the aromatic ring | -118 |
| NCCNS(=O)(=O)c1cccc(C(=O)O)c1 → NCCNS(=O)(=O)c1ccccc1 + O=C=O | loss of carbon dioxide | -21 |
| CSc1cnccc1Br + ClCl → CSc1cncc(Cl)c1Br + Cl | chlorination of the aromatic ring | -110 |
| CSc1cnccc1Br + ClCl → CSc1cnc(Cl)cc1Br + Cl | chlorination of the aromatic ring | -126 |
| CSc1cnccc1Br + Cl → CSc1cnccc1Cl + Br | exchange of bromine for chlorine | 4 |
| CSc1cnccc1Br + OO → CS(=O)c1cnccc1Br + O | oxidation of the sulfur atom with hydrogen peroxide | -210 |
| N#CCC(=O)C(O)C(=O)O + C#N → N#CCC(O)(C#N)C(O)C(=O)O | addition of hydrogen cyanide to the carbonyl group | -47 |
| N#CCC(=O)C(O)C(=O)O + C → CCC#N + O=CC(O)C(=O)O | exchange of groups with methane | 23 |
| N#CCC(=O)C(O)C(=O)O + CN → CN=C(CC#N)C(O)C(=O)O + O | imine formation with methylamine | -20 |
| N#CCC(=O)C(O)C(=O)O + ClCl → N#CC(Cl)C(=O)C(O)C(=O)O + Cl | chlorination of a saturated carbon | -83 |
| NC(=O)C1C(=O)NC(=O)C1C(=O)O + ClCl → NC(=O)C1C(=O)NC(=O)C1(Cl)C(=O)O + Cl | chlorination of a saturated carbon | -85 |
| NC(=O)C1C(=O)NC(=O)C1C(=O)O + ClCl → NC(=O)C1(Cl)C(=O)NC(=O)C1C(=O)O + Cl | chlorination of a saturated carbon | -90 |
| NC(=O)C1C(=O)NC(=O)C1C(=O)O + C → CC1C(=O)NC(=O)C1C(=O)O + NC=O | exchange of groups with methane | 37 |
| NC(=O)C1C(=O)NC(=O)C1C(=O)O + CO → COC(=O)C1C(=O)NC(=O)C1C(N)=O + O | esterification with methanol | -23 |